## Enthalpies of isomers (calculated, gas phase, 298.15 K)

### C4H6FNO2 (±0.18 kcal/mol)

isomer: relative enthalpy (kcal/mol)
N#CC[C@@H](O)[C@H](O)F: 0.0
N#CC[C@@H](O)[C@@H](O)F: 0.5

### C9H7FO4 (±0.6 kcal/mol)

O=C(O)c1cccc(C(=O)OCF)c1: 0.0
O=C(O)COC(=O)c1cccc(F)c1: 5.5
O=C(O)CC(=O)Oc1ccc(F)cc1: 8.4

### C5H5N3OS (±0.2 kcal/mol)

O/N=C/c1ccnc(S)n1: 0.0
O/N=C\c1ccnc(S)n1: 2.2

### C6H7N5O5S (±0.7 kcal/mol)

NC(=O)c1nnn(C(C=O)C=O)c1S(N)(=O)=O: 0.0
O=S(=O)(Nc1ncno1)c1nc(CCO)no1: 47.5